## Computed molecules in contact (gas phase, best geometry found, against the relaxed molecules far apart, machine-learned potential, ±0.004 eV)

pair: interaction energy (eV), closest contact
- Oc1ccccc1 with Cc1ccccc1: -0.261, H···C 2.34 Å
- S with O=CC=O: -0.111, H···O 3.03 Å
- C#[N+][O-] with COC: -0.272, H···O 1.93 Å
- NC=C=O with c1ccncc1: -0.267, H···N 2.13 Å
- OO with C1CCCC1: -0.104, H···H 2.12 Å
- CC[C@@H](Cl)CF with Fc1ccccc1: -0.150, H···C 2.78 Å
- [Cl-] with FC(F)F: -0.691, Cl···H 2.23 Å
- O=CCO[SiH3] with CC#N: -0.197, O···H 2.41 Å
- C=C with Cc1ccccc1: -0.120, H···H 2.76 Å
- C[SiH2]N with CC#N: -0.196, H···N 2.41 Å
- CSC with S=C=S: -0.112, H···C 3.02 Å
- O=C1NC[C@@H]1F with c1ccsc1: -0.238, H···C 2.58 Å